Calculated bond lengths and angles (isolated molecules, atoms numbered as in the SMILES, hydrogens last)

C=Cc1ccc2cc([N+](=O)[O-])oc2c1:

bond     length (Å)
C1=C2    1.336
C2-C3    1.468
C3:C4    1.415
C4:C5    1.379
C5:C6    1.402
C6:C7    1.434
C7:C8    1.353
C8-N9    1.434
N9=O10   1.225
N9-O11   1.220
C8:O12   1.351
O12:C13  1.366
C13:C14  1.384
C14:C3   1.392
C13:C6   1.396
C1-H15   1.079
C1-H16   1.081
C2-H17   1.084
C4-H18   1.080
C5-H19   1.080
C7-H20   1.074
C14-H21  1.080

angle      value (degrees)
C1-C2-C3   126.7
C2-C3-C4   122.1
C2-C3-C14  118.1
C4-C3-C14  119.8
C3-C4-C5   122.2
C4-C5-C6   118.3
C5-C6-C7   135.6
C5-C6-C13  118.6
C7-C6-C13  105.8
C6-C7-C8   104.3
C7-C8-N9   129.0
C7-C8-O12  114.5
N9-C8-O12  116.4
C8-N9-O10  115.8

CC=C=CN:

bond    length (Å)
C1-C2   1.502
C2=C3   1.310
C3=C4   1.312
C4-N5   1.411
C1-H6   1.087
C1-H7   1.090
C1-H8   1.090
C2-H9   1.087
C4-H10  1.083
N5-H11  1.008
N5-H12  1.008

angle     value (degrees)
C1-C2-C3  124.6
C2-C3-C4  178.2
C3-C4-N5  125.7

C#C/C=C/[C@@H](OC=C)Oc1ccccc1:

bond     length (Å)
C1#C2    1.207
C2-C3    1.425
C3=C4    1.337
C4-C5    1.498
C5-O6    1.414
O6-C7    1.370
C7=C8    1.328
C5-O9    1.398
O9-C10   1.376
C10:C11  1.390
C11:C12  1.394
C12:C13  1.387
C13:C14  1.393
C14:C15  1.386
C15:C10  1.392
C1-H16   1.061
C3-H17   1.081
C4-H18   1.082
C5-H19   1.092
C7-H20   1.082
C8-H21   1.077
C8-H22   1.079
C11-H23  1.079
C12-H24  1.081
C13-H25  1.080
C14-H26  1.081
C15-H27  1.080

angle        value (degrees)
C1-C2-C3     178.7
C2-C3-C4     122.7
C3-C4-C5     124.2
C4-C5-O6     111.1
C4-C5-O9     108.8
O6-C5-O9     112.5
C5-O6-C7     115.2
O6-C7-C8     120.9
C5-O9-C10    117.8
O9-C10-C11   124.1
O9-C10-C15   115.2
C11-C10-C15  120.7
C10-C11-C12  118.9
C11-C12-C13  121.0

N#CC[C@@H]1N[C@H]1CCO:

bond    length (Å)
N1#C2   1.156
C2-C3   1.464
C3-C4   1.510
C4-N5   1.466
N5-C6   1.475
C6-C7   1.501
C7-C8   1.524
C8-O9   1.417
C6-C4   1.473
C3-H10  1.089
C3-H11  1.089
C4-H12  1.082
N5-H13  1.014
C6-H14  1.085
C7-H15  1.093
C7-H16  1.093
C8-H17  1.094
C8-H18  1.089
O9-H19  0.961

angle     value (degrees)
N1-C2-C3  174.2
C2-C3-C4  108.3
C3-C4-N5  116.0
C3-C4-C6  119.7
N5-C4-C6  60.3
C4-N5-C6  60.1
N5-C6-C7  121.7
N5-C6-C4  59.6
C7-C6-C4  119.8
C6-C7-C8  111.8
C7-C8-O9  112.3